**Bond dissociation enthalpies (computed, isolated molecules, 298.15 K, some bonds left out, machine-learned potential, ±2 kJ/mol)**

**NCC1CCCC(C(F)(F)F)O1**

bond: radicals formed | bond dissociation enthalpy (kJ/mol)
- C-N: amino radical, [NH2] + [CH2]C1CCCC(C(F)(F)F)O1 | 367.2
- C-C: [CH2]N + FC(F)(F)C1CCC[CH]O1 | 346.6
- C-C: NCC1CCC[CH]O1 + F[C](F)F | 403.5
- C-F: NCC1CCCC([C](F)F)O1 + fluorine atom, [F] | 534.1
- N-H: [NH]CC1CCCC(C(F)(F)F)O1 + hydrogen atom, [H] | 420.6
- C-H: N[CH]C1CCCC(C(F)(F)F)O1 + hydrogen atom, [H] | 384.7
- C-H: NC[C]1CCCC(C(F)(F)F)O1 + hydrogen atom, [H] | 403.9
- C-H: NCC1[CH]CCC(C(F)(F)F)O1 + hydrogen atom, [H] | 421.9
- C-H: NCC1C[CH]CC(C(F)(F)F)O1 + hydrogen atom, [H] | 415.5
- C-H: NCC1CC[CH]C(C(F)(F)F)O1 + hydrogen atom, [H] | 424.0
- C-H: NCC1CCC[C](C(F)(F)F)O1 + hydrogen atom, [H] | 401.2

**NCC1CCCC(C(N)=O)O1**

- C-N: amino radical, [NH2] + [CH2]C1CCCC(C(N)=O)O1 | 365.4
- C-C: [CH2]N + NC(=O)C1CCC[CH]O1 | 343.6
- C-C: NCC1CCC[CH]O1 + N[C]=O | 361.1
- C-N: NCC1CCCC([C]=O)O1 + amino radical, [NH2] | 425.5
- N-H: [NH]CC1CCCC(C(N)=O)O1 + hydrogen atom, [H] | 419.6
- C-H: N[CH]C1CCCC(C(N)=O)O1 + hydrogen atom, [H] | 384.9
- C-H: NC[C]1CCCC(C(N)=O)O1 + hydrogen atom, [H] | 402.5
- C-H: NCC1[CH]CCC(C(N)=O)O1 + hydrogen atom, [H] | 421.4
- C-H: NCC1C[CH]CC(C(N)=O)O1 + hydrogen atom, [H] | 415.2
- C-H: NCC1CC[CH]C(C(N)=O)O1 + hydrogen atom, [H] | 420.6
- N-H: [NH]C(=O)C1CCCC(CN)O1 + hydrogen atom, [H] | 483.4